**Geometry (computed, gas phase, Å, at the energy minimum)**

26
C12H10ClNO2
C -0.62 -2.32 -1.04
C -0.97 1.65 1.20
C -1.23 -1.96 0.10
C -1.08 0.53 0.38
C -0.89 0.20 3.14
H -1.16 0.67 -0.68
C 0.48 -1.65 -1.78
H 1.12 0.34 -3.68
C -0.86 1.48 2.59
C 2.13 0.01 -1.81
O 1.04 -0.62 -1.13
H -0.81 0.08 4.21
H -1.05 -1.89 2.74
C -0.73 2.62 3.44
O 0.84 -2.04 -2.86
H 2.80 -0.76 -2.21
C -1.02 -0.90 2.31
C 1.68 0.89 -2.94
H -1.95 -2.68 0.48
H 2.55 1.35 -3.41
C -1.09 -0.75 0.93
H -0.95 2.64 0.78
H 2.64 0.59 -1.04
N -0.62 3.55 4.13
Cl 0.65 2.23 -2.36
H -0.90 -3.25 -1.51
SMILES: N#Cc1ccc(/C=C\C(=O)OCCCl)cc1

27
C12H11NO3
C -2.63 3.09 2.14
O 1.93 -4.36 -1.99
C -2.62 1.85 2.77
O 1.28 -2.34 -0.17
C -1.83 0.83 2.27
C -3.45 4.15 2.65
H -1.81 -0.13 2.76
C 1.35 -1.29 -0.76
H 2.95 -3.77 -3.61
N -4.10 5.01 3.07
C 2.28 -3.33 -2.88
H -0.31 -1.02 1.19
H 1.41 -2.94 -3.43
C -1.07 2.27 0.50
H 3.57 -2.50 -1.36
H 3.67 -1.68 -2.94
C -1.85 3.30 0.99
H -0.48 2.45 -0.39
C -1.04 1.02 1.12
C 3.00 -2.16 -2.23
H -3.22 1.69 3.66
H -1.87 4.26 0.51
C 0.60 -0.07 -0.41
C -0.23 -0.09 0.64
H 1.56 -3.94 -1.21
H 0.76 0.80 -1.03
O 2.13 -1.08 -1.83
SMILES: N#Cc1ccc(/C=C/C(=O)OCCO)cc1

27
C12H11NO3
C -2.08 -1.86 0.30
O -1.40 -2.01 1.52
H -3.18 -0.42 -0.85
H 1.64 -2.14 -0.38
C 2.51 0.75 -1.93
C 1.69 -1.08 -0.58
O -1.82 0.55 0.28
H 1.13 3.08 1.09
C 2.40 -0.62 -1.69
H 0.54 -0.56 1.13
H -3.55 -0.39 0.89
H -1.34 -1.99 -0.49
C 1.90 1.65 -1.06
H 3.06 1.11 -2.79
O -2.21 0.61 2.50
H -2.85 -2.64 0.17
H 1.98 2.71 -1.25
N 3.55 -2.30 -3.30
C 3.04 -1.55 -2.58
C 1.16 1.19 0.03
C 1.08 -0.18 0.28
C 0.54 2.18 0.93
C -1.61 1.01 1.53
C -2.76 -0.52 0.15
H -0.89 2.88 2.29
H -1.91 -1.58 2.21
C -0.62 2.10 1.59
SMILES: N#Cc1ccc(/C=C\C(=O)OCCO)cc1

23
C11H8BrNO2
C -0.68 -2.64 -3.53
C 0.27 -0.64 -2.48
Br -3.10 3.84 3.45
H 0.16 -0.12 -3.42
C -0.04 1.69 1.57
C -0.13 -1.98 -2.38
C -1.12 2.07 2.51
O 0.46 0.49 1.90
H -1.45 3.93 1.55
H -0.30 -3.70 -1.12
N -1.13 -3.18 -4.45
C 0.01 -2.67 -1.18
H 0.66 -2.56 0.85
H 2.15 0.83 0.77
C -1.72 3.25 2.34
C 0.55 -2.02 -0.08
C 0.95 -0.69 -0.16
C 1.51 -0.00 1.05
C 0.81 -0.00 -1.37
H 2.06 -0.70 1.67
H -1.39 1.39 3.29
H 1.10 1.03 -1.43
O 0.36 2.36 0.65
SMILES: N#Cc1ccc(COC(=O)/C=C/Br)cc1

16
C5H6ClNO3
H -0.84 0.77 1.39
H -2.79 -1.66 3.22
C -1.50 -1.35 1.67
O 0.75 1.76 -0.36
C 0.02 -0.49 -0.04
N -2.26 -0.96 2.73
H -2.31 -0.01 3.02
O -1.43 -2.51 1.30
Cl 1.12 1.87 -3.70
C -0.75 -0.24 1.01
O 1.46 0.13 -1.76
H 2.54 1.89 -1.84
H 0.11 -1.50 -0.44
C 2.17 1.10 -2.49
C 0.75 0.61 -0.70
H 2.95 0.58 -3.02
SMILES: NC(=O)/C=C/C(=O)OCCl

16
C5H6ClNO3
H -0.54 -0.59 2.03
O 0.15 -0.33 -1.17
O 0.34 3.60 1.15
C -0.18 -0.72 -0.07
H -0.15 1.64 2.47
H 0.65 1.43 -1.12
C 0.36 2.51 0.60
C -0.02 1.32 1.44
H -1.19 -3.69 -0.74
N 0.72 2.33 -0.68
O -0.58 -2.00 0.15
Cl 1.10 -3.50 -1.22
C -0.53 -2.85 -0.97
H 0.95 3.15 -1.20
H -0.82 -2.33 -1.87
C -0.25 0.03 1.20
SMILES: NC(=O)/C=C\C(=O)OCCl